Calculated bond lengths and angles (isolated molecules, atoms numbered as in the SMILES, hydrogens last)

CO/C(Cc1ccccc1)=N\O:

bond	length (Å)
C1-O2	1.434
O2-C3	1.346
C3-C4	1.498
C4-C5	1.509
C5:C6	1.394
C6:C7	1.390
C7:C8	1.391
C8:C9	1.390
C9:C10	1.391
C3=N11	1.278
N11-O12	1.411
C10:C5	1.393

angle	value (degrees)
C1-O2-C3	119.0
O2-C3-C4	113.1
O2-C3-N11	129.0
C4-C3-N11	117.9
C3-C4-C5	111.0
C4-C5-C6	120.0
C4-C5-C10	121.0
C6-C5-C10	119.0
C5-C6-C7	120.6
C6-C7-C8	120.1
C7-C8-C9	119.7
C8-C9-C10	120.1
C9-C10-C5	120.6
C3-N11-O12	112.5

CO/C(Cc1ccncc1)=N\O:

bond	length (Å)
C1-O2	1.435
O2-C3	1.345
C3-C4	1.499
C4-C5	1.506
C5:C6	1.392
C6:C7	1.389
C7:N8	1.336
N8:C9	1.335
C9:C10	1.390
C3=N11	1.277
N11-O12	1.409
C10:C5	1.390

angle	value (degrees)
C1-O2-C3	119.2
O2-C3-C4	112.9
O2-C3-N11	129.4
C4-C3-N11	117.7
C3-C4-C5	110.7
C4-C5-C6	120.8
C4-C5-C10	121.8
C6-C5-C10	117.4
C5-C6-C7	119.2
C6-C7-N8	123.8
C7-N8-C9	116.6
N8-C9-C10	123.9
C9-C10-C5	119.1
C3-N11-O12	112.6